## Computed electron affinities of radicals (isolated molecules, 298.15 K, ±2 kJ/mol)

radical                anion                   electron affinity (kJ/mol)
COCC([O])CC(=O)OC      COCC([O-])CC(=O)OC      229.3
COCC(O)[CH]C(=O)OC     COCC(O)[CH-]C(=O)OC     194.0
[C]#CC1CCCC1C(=O)OC    [C-]#CC1CCCC1C(=O)OC    299.4
C#CC1CCC[C]1C(=O)OC    C#CC1CCC[C-]1C(=O)OC    155.3
COOC[CH]C(=O)O         COOC[CH-]C(=O)O         213.0
COOCCC([O])=O          COOCCC(=O)[O-]          345.0
N#C[CH]C(=O)C(=O)CCCl  N#C[CH-]C(=O)C(=O)CCCl  337.1
N#CCC(=O)C(=O)[CH]CCl  N#CCC(=O)C(=O)[CH-]CCl  314.7
C=CN(C)[CH]C=O         C=CN(C)[CH-]C=O         158.0